Geometry (computed, gas phase, Å, at the energy minimum)

**CP(C)c1ccnc(C2CC2)n1, C9H13N2P**

Rotational constants (GHz): 1.868, 0.457, 0.392

25
CP(C)c1ccnc(C2CC2)n1 C9H13N2P
H -2.83 0.73 1.45
H -2.47 -2.93 -1.73
H -2.66 -1.12 -0.22
N -0.81 1.07 1.53
C 0.87 -1.38 -2.67
N 0.58 -0.29 0.16
C -1.77 -0.61 0.14
C -1.87 0.42 1.07
H 1.78 -1.03 -2.18
C -1.71 -2.45 -2.36
H 2.50 1.02 1.13
H 2.34 3.46 1.64
H 0.33 -0.53 -3.08
H 1.15 -2.05 -3.49
H 0.72 1.66 3.56
H 0.52 3.31 1.73
H -2.09 -1.48 -2.69
P -0.12 -2.32 -1.45
H 2.55 1.78 3.51
C 1.48 2.85 1.88
H -1.55 -3.09 -3.22
C 1.58 1.38 1.55
C -0.50 -0.94 -0.30
C 0.38 0.68 1.05
C 1.61 1.86 2.98

**CP(C)c1ccnc(CN)n1, C7H12N3P**

Rotational constants (GHz): 1.761, 0.575, 0.493

23
CP(C)c1ccnc(CN)n1 C7H12N3P
N 1.17 -1.78 -1.09
H 1.01 2.84 1.33
C -2.28 1.96 -0.28
P -0.52 2.44 -0.51
N 1.07 -3.54 1.13
H -0.05 -1.98 1.95
H -0.86 -2.90 0.72
H -2.71 1.66 -1.23
C 0.42 -1.41 -0.04
C 1.41 -0.84 -2.00
H -2.37 1.15 0.44
C -0.06 2.67 1.25
H 1.29 -3.91 0.21
H 1.15 1.21 -2.61
H 2.02 -1.14 -2.85
C 0.10 -2.47 0.99
C 0.17 0.75 -0.75
C 0.94 0.46 -1.87
H 1.94 -3.17 1.49
H -2.83 2.83 0.08
H -0.34 1.81 1.84
H -0.57 3.56 1.63
N -0.09 -0.20 0.17